Reaction enthalpies from bond strengths (computed, isolated molecules, 298.15 K, bond dissociation enthalpies in kJ/mol, machine-learned potential, ±3 kJ/mol)

COC(=O)c1cc(C(C)(C)C)ccn1 + Cl -> CC(C)(C)Cl + COC(=O)c1ccccn1
Broken: C-C in COC(=O)c1cc(C(C)(C)C)ccn1 416.4, Cl-H in Cl 431.1
Formed: C-Cl in CC(C)(C)Cl 357.3, C-H in COC(=O)c1ccccn1 470.0
ΔH = 847.5 - 827.3 = 20.2 kJ/mol